# Conformers (calculated, gas phase, atoms numbered as in the SMILES, hydrogens last, ±0.4 kJ/mol)

## CCc1nc(C2CC2)co1

{"conformer": "1", "shape": "C1-C2-C3-N4 -120°; N4-C5-C6-C7 -35°", "energy_above_the_lowest_kj_per_mol": 0.00}
{"conformer": "2", "shape": "C1-C2-C3-N4 1°; N4-C5-C6-C7 90°", "energy_above_the_lowest_kj_per_mol": 5.73}
{"conformer": "3", "shape": "C1-C2-C3-N4 -113°; N4-C5-C6-C7 160°", "energy_above_the_lowest_kj_per_mol": 6.59}
{"conformer": "4", "shape": "C1-C2-C3-N4 111°; N4-C5-C6-C7 88°", "energy_above_the_lowest_kj_per_mol": 6.63}

## CC[C@]1(S(=O)(=O)NCNC(C)=O)C[C@@](Br)(/C(F)=C/Cl)CN1CN

{"conformer": "1", "shape": "C1-C2-C3-S4 -174°; C2-C3-S4-O5 -177°; C3-S4-N7-C8 -126°; S4-N7-C8-N9 -66°; N7-C8-N9-C10 -62°", "energy_above_the_lowest_kj_per_mol": 0.00}
{"conformer": "2", "shape": "C1-C2-C3-S4 -169°; C2-C3-S4-O5 -166°; C3-S4-N7-C8 111°; S4-N7-C8-N9 69°; N7-C8-N9-C10 64°", "energy_above_the_lowest_kj_per_mol": 10.10}
{"conformer": "3", "shape": "C1-C2-C3-S4 59°; C2-C3-S4-O5 164°; C3-S4-N7-C8 -94°; S4-N7-C8-N9 104°; N7-C8-N9-C10 60°", "energy_above_the_lowest_kj_per_mol": 15.32}
{"conformer": "4", "shape": "C1-C2-C3-S4 63°; C2-C3-S4-O5 -45°; C3-S4-N7-C8 -80°; S4-N7-C8-N9 -148°; N7-C8-N9-C10 -66°", "energy_above_the_lowest_kj_per_mol": 17.20}

## CC[C@]1(S(=O)(=O)NCNC(C)=O)C[C@@](Br)(/C(F)=C\Cl)CN1CN

{"conformer": "1", "shape": "C1-C2-C3-S4 -179°; C2-C3-S4-O5 -176°; C3-S4-N7-C8 -110°; S4-N7-C8-N9 87°; N7-C8-N9-C10 64°; hydrogen bond N7-H···N23 1.86 Å", "energy_above_the_lowest_kj_per_mol": 0.00}
{"conformer": "2", "shape": "C1-C2-C3-S4 58°; C2-C3-S4-O5 168°; C3-S4-N7-C8 133°; S4-N7-C8-N9 65°; N7-C8-N9-C10 62°", "energy_above_the_lowest_kj_per_mol": 12.99}
{"conformer": "3", "shape": "C1-C2-C3-S4 -173°; C2-C3-S4-O5 -175°; C3-S4-N7-C8 110°; S4-N7-C8-N9 70°; N7-C8-N9-C10 66°", "energy_above_the_lowest_kj_per_mol": 17.92}
{"conformer": "4", "shape": "C1-C2-C3-S4 173°; C2-C3-S4-O5 -173°; C3-S4-N7-C8 -92°; S4-N7-C8-N9 103°; N7-C8-N9-C10 59°; hydrogen bond N7-H···O12 2.30 Å; hydrogen bond N23-H···O12 2.24 Å", "energy_above_the_lowest_kj_per_mol": 20.81}
{"conformer": "5", "shape": "C1-C2-C3-S4 56°; C2-C3-S4-O5 51°; C3-S4-N7-C8 153°; S4-N7-C8-N9 58°; N7-C8-N9-C10 58°", "energy_above_the_lowest_kj_per_mol": 24.62}

## C[C@H]1N[C@H]2C[C@](F)(OC(=O)c3ccccc3)CC[C@@H]2C[C@H]1CO

{"conformer": "1", "shape": "C5-C6-O8-C9 60°; C6-O8-C9-O10 0°; O8-C9-C11-C12 -179°; C20-C21-C22-O23 -56°; C21-C22-O23-H47 67°; C1 on C2 equatorial; C5 on C4 equatorial; C18 on C19 equatorial; C22 on C21 axial; N3 on C4 equatorial; F7 on C6 equatorial; O8 on C6 axial; C20 on C19 equatorial", "energy_above_the_lowest_kj_per_mol": 0.00}
{"conformer": "2", "shape": "C5-C6-O8-C9 -64°; C6-O8-C9-O10 -1°; O8-C9-C11-C12 -2°; C20-C21-C22-O23 67°; C21-C22-O23-H47 32°; hydrogen bond O23-H···N3 1.96 Å", "energy_above_the_lowest_kj_per_mol": 0.81}
{"conformer": "3", "shape": "C5-C6-O8-C9 -65°; C6-O8-C9-O10 -1°; O8-C9-C11-C12 178°; C20-C21-C22-O23 -57°; C21-C22-O23-H47 76°", "energy_above_the_lowest_kj_per_mol": 14.20}
{"conformer": "4", "shape": "C5-C6-O8-C9 56°; C6-O8-C9-O10 -1°; O8-C9-C11-C12 4°; C20-C21-C22-O23 -54°; C21-C22-O23-H47 -65°", "energy_above_the_lowest_kj_per_mol": 18.55}
{"conformer": "5", "shape": "C5-C6-O8-C9 -66°; C6-O8-C9-O10 2°; O8-C9-C11-C12 -179°; C20-C21-C22-O23 -56°; C21-C22-O23-H47 70°", "energy_above_the_lowest_kj_per_mol": 19.16}